# Binding of pairs of molecules, computed (isolated molecules, best geometry found, against the relaxed molecules far apart, from a machine-learned potential, ±0.4 kJ/mol)

pair,interaction energy (kJ/mol),closest contact
water (O) with formaldehyde (C=O),-22.6,H···O 1.99 Å
furan (c1ccoc1) with chlorobenzene (Clc1ccccc1),-11.7,C···H 2.64 Å